## Tautomeric equilibria, calculated (isolated molecules, 298.15 K, ±1.9 kJ/mol)

tautomer A: tautomer B, ΔH (A to B) (kJ/mol), ΔG (A to B) (kJ/mol)
C=CN1CC(C2CC2)CC1=O: C=CN1CC(C2CC2)C=C1O, 113.6, 112.4
C=CN1CC(CN)CC1=O: C=CN1CC(CN)C=C1O, 113.1, 111.7
C=CN1CC(CO)CC1=O: C=CN1CC(CO)C=C1O, 109.1, 107.5
C=CN1CC(Cc2ccccc2)CC1=O: C=CN1CC(Cc2ccccc2)C=C1O, 112.9, 111.4
C=CN1CC(F)CC1=O: C=CN1CC(F)C=C1O, 99.6, 98.3
C=CN1CC(O)CC1=O: C=CN1CC(O)C=C1O, 101.1, 99.8